**Proton affinities (computed, isolated molecules, 298.15 K, ±0.4 kcal/mol)**

Oc1cc(Cc2ccccc2)no1

{"ion_formed": "Oc1cc(Cc2ccccc2)[nH+]o1", "atom": "N", "proton_affinity_kcal_per_mol": 215.8}
{"ion_formed": "[OH2+]c1cc(Cc2ccccc2)no1", "atom": "O", "proton_affinity_kcal_per_mol": 160.0}

Oc1cc(O)on1

{"ion_formed": "Oc1cc(O)o[nH+]1", "atom": "N", "proton_affinity_kcal_per_mol": 206.2}
{"ion_formed": "Oc1cc([OH2+])on1", "atom": "O", "proton_affinity_kcal_per_mol": 154.7}

Oc1ccon1

{"ion_formed": "Oc1cco[nH+]1", "atom": "N", "proton_affinity_kcal_per_mol": 203.2}
{"ion_formed": "[OH2+]c1ccon1", "atom": "O", "proton_affinity_kcal_per_mol": 160.3}

Sc1cc(Cc2ccccc2)no1

{"ion_formed": "Sc1cc(Cc2ccccc2)[nH+]o1", "atom": "N", "proton_affinity_kcal_per_mol": 215.3}
{"ion_formed": "[SH2+]c1cc(Cc2ccccc2)no1", "atom": "S", "proton_affinity_kcal_per_mol": 176.8}

Sc1cc(Cc2ccccc2)on1

{"ion_formed": "Sc1cc(Cc2ccccc2)o[nH+]1", "atom": "N", "proton_affinity_kcal_per_mol": 211.3}
{"ion_formed": "[SH2+]c1cc(Cc2ccccc2)on1", "atom": "S", "proton_affinity_kcal_per_mol": 180.5}

Sc1cc(S)on1

{"ion_formed": "Sc1cc(S)o[nH+]1", "atom": "N", "proton_affinity_kcal_per_mol": 206.2}
{"ion_formed": "Sc1cc([SH2+])no1", "atom": "S", "proton_affinity_kcal_per_mol": 176.0}
{"ion_formed": "Sc1cc([SH2+])on1", "atom": "S", "proton_affinity_kcal_per_mol": 171.9}

Sc1ccon1

{"ion_formed": "Sc1cco[nH+]1", "atom": "N", "proton_affinity_kcal_per_mol": 203.5}
{"ion_formed": "[SH2+]c1ccon1", "atom": "S", "proton_affinity_kcal_per_mol": 174.6}

[SiH3]c1cc(Br)no1

{"ion_formed": "[SiH3]c1cc(Br)[nH+]o1", "atom": "N", "proton_affinity_kcal_per_mol": 203.3}